Conformers (calculated, gas phase, atoms numbered as in the SMILES, hydrogens last, machine-learned potential, ±0.1 kcal/mol)

C=C(/N=C/[C@H]1S[C@H]2CCCCC[C@@H]2c2ccncc21)[C@]1(OC)CN1

conformer: shape | relative energy (kcal/mol)
- 1: C1-C2-N3-C4 58°; N3-C4-C5-S6 -120°; C1-C2-C20-O21 12°; C2-C20-O21-C22 81°; hydrogen bond N24-H···N3 2.25 Å | 0.00
- 2: C1-C2-N3-C4 52°; N3-C4-C5-S6 113°; C1-C2-C20-O21 6°; C2-C20-O21-C22 83°; hydrogen bond N24-H···N3 2.30 Å | 1.50
- 3: C1-C2-N3-C4 51°; N3-C4-C5-S6 114°; C1-C2-C20-O21 -10°; C2-C20-O21-C22 -83° | 3.55
- 4: C1-C2-N3-C4 53°; N3-C4-C5-S6 -83°; C1-C2-C20-O21 5°; C2-C20-O21-C22 85° | 4.68
- 5: C1-C2-N3-C4 -65°; N3-C4-C5-S6 104°; C1-C2-C20-O21 118°; C2-C20-O21-C22 96° | 5.67

C=C(/N=C/[C@H]1S[C@H]2CCCCC[C@@H]2c2ccncc21)[C@@]1(OC)CN1

- 1: C1-C2-N3-C4 -52°; N3-C4-C5-S6 -14°; C1-C2-C20-O21 -7°; C2-C20-O21-C22 -82°; hydrogen bond N24-H···N3 2.25 Å | 0.00
- 2: C1-C2-N3-C4 -54°; N3-C4-C5-S6 113°; C1-C2-C20-O21 -7°; C2-C20-O21-C22 -83°; hydrogen bond N24-H···N3 2.29 Å | 0.22
- 3: C1-C2-N3-C4 47°; N3-C4-C5-S6 115°; C1-C2-C20-O21 -14°; C2-C20-O21-C22 -82° | 0.82
- 4: C1-C2-N3-C4 165°; N3-C4-C5-S6 -130°; C1-C2-C20-O21 127°; C2-C20-O21-C22 -57° | 1.05
- 5: C1-C2-N3-C4 57°; N3-C4-C5-S6 111°; C1-C2-C20-O21 134°; C2-C20-O21-C22 -57° | 2.57

C=C(/N=N/[C@H]1Cc2ccccc2CS1)C1CCCC1

- 1: C1-C2-N3-N4 180°; N3-N4-C5-C6 130°; C1-C2-C15-C16 123° | 0.00
- 2: C1-C2-N3-N4 174°; N3-N4-C5-C6 119°; C1-C2-C15-C16 110° | 1.17
- 3: C1-C2-N3-N4 -43°; N3-N4-C5-C6 129°; C1-C2-C15-C16 130° | 1.89
- 4: C1-C2-N3-N4 -43°; N3-N4-C5-C6 127°; C1-C2-C15-C16 -119° | 2.16
- 5: C1-C2-N3-N4 42°; N3-N4-C5-C6 127°; C1-C2-C15-C16 -129° | 2.18

C=C(NC(=O)[C@H](C#CP(C)C)C(=O)Cl)c1nnc(C(C)C)[nH]1

- 1: C1-C2-N3-C4 1°; C2-N3-C4-O5 -1°; N3-C4-C6-C7 0°; C4-C6-C12-O13 -120°; C1-C2-C15-N16 -178° | 0.00
- 2: C1-C2-N3-C4 -1°; C2-N3-C4-O5 -1°; N3-C4-C6-C7 -3°; C4-C6-C12-O13 -120°; C1-C2-C15-N16 178° | 0.00
- 3: C1-C2-N3-C4 -5°; C2-N3-C4-O5 1°; N3-C4-C6-C7 14°; C4-C6-C12-O13 20°; C1-C2-C15-N16 176° | 0.83
- 4: C1-C2-N3-C4 3°; C2-N3-C4-O5 -3°; N3-C4-C6-C7 -84°; C4-C6-C12-O13 112°; C1-C2-C15-N16 179°; hydrogen bond N3-H···N16 2.15 Å | 4.04

C=C(NC(=O)[C@H]1CC[C@H](OC)c2ccccc21)S(N)(=O)=O

- 1: C1-C2-N3-C4 138°; C2-N3-C4-O5 -5°; N3-C4-C6-C7 -147°; C8-C9-O10-C11 76°; C1-C2-S18-N19 -103°; hydrogen bond N19-H···O5 1.94 Å | 0.00
- 2: C1-C2-N3-C4 -8°; C2-N3-C4-O5 -1°; N3-C4-C6-C7 -114°; C8-C9-O10-C11 78°; C1-C2-S18-N19 106° | 0.19
- 3: C1-C2-N3-C4 13°; C2-N3-C4-O5 -1°; N3-C4-C6-C7 -130°; C8-C9-O10-C11 -62°; C1-C2-S18-N19 -106° | 1.32
- 4: C1-C2-N3-C4 12°; C2-N3-C4-O5 -2°; N3-C4-C6-C7 -91°; C8-C9-O10-C11 -58°; C1-C2-S18-N19 -105° | 2.06
- 5: C1-C2-N3-C4 6°; C2-N3-C4-O5 7°; N3-C4-C6-C7 88°; C8-C9-O10-C11 78°; C1-C2-S18-N19 -96°; hydrogen bond N3-H···O20 2.21 Å | 2.66

C=C(NC(=O)[C@H]1CC[C@@H](OC)c2ccccc21)S(N)(=O)=O

- 1: C1-C2-N3-C4 24°; C2-N3-C4-O5 -10°; N3-C4-C6-C7 -118°; C8-C9-O10-C11 -70°; C1-C2-S18-N19 -104°; hydrogen bond N3-H···O21 2.27 Å; hydrogen bond N19-H···O10 2.01 Å | 0.00
- 2: C1-C2-N3-C4 34°; C2-N3-C4-O5 -15°; N3-C4-C6-C7 -116°; C8-C9-O10-C11 -67°; C1-C2-S18-N19 -106°; hydrogen bond N19-H···O10 2.08 Å | 1.22
- 3: C1-C2-N3-C4 23°; C2-N3-C4-O5 -8°; N3-C4-C6-C7 -57°; C8-C9-O10-C11 -167°; C1-C2-S18-N19 -113°; hydrogen bond N3-H···O10 2.11 Å | 1.67
- 4: C1-C2-N3-C4 139°; C2-N3-C4-O5 -7°; N3-C4-C6-C7 -109°; C8-C9-O10-C11 -63°; C1-C2-S18-N19 -103°; hydrogen bond N19-H···O5 1.95 Å | 2.61
- 5: C1-C2-N3-C4 12°; C2-N3-C4-O5 -2°; N3-C4-C6-C7 -89°; C8-C9-O10-C11 -72°; C1-C2-S18-N19 -107° | 4.80